Conformers of CC(=O)CCC(=O)C[C@H](O)CO (computed, isolated molecules, atoms numbered as in the SMILES, hydrogens last, from a machine-learned potential, ±0.1 kcal/mol)

conformer,shape,energy above the lowest (kcal/mol)
1,C1-C2-C4-C5 -177°; C2-C4-C5-C6 -63°; C4-C5-C6-O7 -38°; C5-C6-C8-C9 -175°; C6-C8-C9-O10 -58°; hydrogen bond O10-H···O7 2.02 Å,0.00
2,C1-C2-C4-C5 -171°; C2-C4-C5-C6 63°; C4-C5-C6-O7 24°; C5-C6-C8-C9 -157°; C6-C8-C9-O10 66°; hydrogen bond O10-H···O12 2.03 Å; hydrogen bond O12-H···O7 1.83 Å,1.30
3,C1-C2-C4-C5 63°; C2-C4-C5-C6 55°; C4-C5-C6-O7 -101°; C5-C6-C8-C9 -154°; C6-C8-C9-O10 -177°; hydrogen bond O12-H···O3 1.96 Å,3.04
4,C1-C2-C4-C5 -179°; C2-C4-C5-C6 177°; C4-C5-C6-O7 -1°; C5-C6-C8-C9 -119°; C6-C8-C9-O10 52°; hydrogen bond O10-H···O12 2.09 Å; hydrogen bond O12-H···O7 1.88 Å,3.26
5,C1-C2-C4-C5 -167°; C2-C4-C5-C6 63°; C4-C5-C6-O7 23°; C5-C6-C8-C9 83°; C6-C8-C9-O10 -167°; hydrogen bond O12-H···O10 2.28 Å,4.35